# Conformers, calculated (gas phase, atoms numbered as in the SMILES, hydrogens last, ±0.1 kcal/mol)

## Br[C@H]1CCCC[C@H](/N=C/c2ncccn2)C1

conformer: shape, relative energy (kcal/mol)
- 1: C6-C7-N8-C9 121°; N8-C9-C10-N11 178°, 0.00
- 2: C6-C7-N8-C9 106°; N8-C9-C10-N11 172°, 0.02
- 3: C6-C7-N8-C9 122°; N8-C9-C10-N11 1°, 0.24
- 4: C6-C7-N8-C9 115°; N8-C9-C10-N11 177°, 1.21
- 5: C6-C7-N8-C9 129°; N8-C9-C10-N11 6°, 3.20

## Br[C@H]1CCCC[C@@H](/N=C\c2ncccn2)C1

- 1: C6-C7-N8-C9 -149°; N8-C9-C10-N11 -23°, 0.00
- 2: C6-C7-N8-C9 -148°; N8-C9-C10-N11 162°, 0.56
- 3: C6-C7-N8-C9 -94°; N8-C9-C10-N11 -159°, 0.69
- 4: C6-C7-N8-C9 -94°; N8-C9-C10-N11 -157°, 0.79
- 5: C6-C7-N8-C9 -153°; N8-C9-C10-N11 -4°, 1.85